**Bond strengths (computed, gas phase, 298.15 K, ±0.6 kcal/mol)**

**C#Cc1cc(C(=O)O)cc(C=C)n1**

bond: radicals formed, bond dissociation enthalpy (kcal/mol)
C-C: [C]#C + C=Cc1cc(C(=O)O)c[c]n1, 132.8
C-C: C#Cc1c[c]cc(C=C)n1 + O=[C]O, 104.8
C-O: C#Cc1cc([C]=O)cc(C=C)n1 + [OH] (hydroxyl radical), 110.4
C-C: C#Cc1cc(C(=O)O)c[c]n1 + [CH]=C (vinyl radical), 113.3
C-H: [C]#Cc1cc(C(=O)O)cc(C=C)n1 + [H] (hydrogen atom), 133.7
C-H: C#Cc1[c]c(C(=O)O)cc(C=C)n1 + [H] (hydrogen atom), 115.6
O-H: C#Cc1cc(C([O])=O)cc(C=C)n1 + [H] (hydrogen atom), 110.5
C-H: C#Cc1cc(C(=O)O)[c]c(C=C)n1 + [H] (hydrogen atom), 115.7
C-H: C#Cc1cc(C(=O)O)cc([C]=C)n1 + [H] (hydrogen atom), 106.6
C-H: [CH]=Cc1cc(C(=O)O)cc(C#C)n1 + [H] (hydrogen atom), 111.6

**C#Cc1cc(C(C)(C)C)cc(NC(C)=O)n1**

C-C: [C]#C + CC(=O)Nc1cc(C(C)(C)C)c[c]n1, 133.9
C-C: C#Cc1c[c]cc(NC(C)=O)n1 + C[C](C)C (tert-butyl radical), 100.1
C-C: C#Cc1cc([C](C)C)cc(NC(C)=O)n1 + [CH3] (methyl radical), 76.3
C-N: C#Cc1cc(C(C)(C)C)c[c]n1 + CC([NH])=O, 111.3
C-N: C#Cc1cc(C(C)(C)C)cc([NH])n1 + C[C]=O (acetyl radical), 87.9
C-C: C#Cc1cc(C(C)(C)C)cc(N[C]=O)n1 + [CH3] (methyl radical), 88.6
C-H: [C]#Cc1cc(C(C)(C)C)cc(NC(C)=O)n1 + [H] (hydrogen atom), 131.7
C-H: C#Cc1[c]c(C(C)(C)C)cc(NC(C)=O)n1 + [H] (hydrogen atom), 113.8
C-H: C#Cc1cc(C([CH2])(C)C)cc(NC(C)=O)n1 + [H] (hydrogen atom), 103.0
C-H: C#Cc1cc(C(C)(C)C)[c]c(NC(C)=O)n1 + [H] (hydrogen atom), 113.0
N-H: C#Cc1cc(C(C)(C)C)cc([N]C(C)=O)n1 + [H] (hydrogen atom), 102.6
C-H: C#Cc1cc(C(C)(C)C)cc(NC([CH2])=O)n1 + [H] (hydrogen atom), 97.8

**C#Cc1cc(C(C)=O)cc(C(=O)OC)n1**

C-C: [C]#C + COC(=O)c1cc(C(C)=O)c[c]n1, 133.3
C-C: C#Cc1c[c]cc(C(=O)OC)n1 + C[C]=O (acetyl radical), 96.5
C-C: C#Cc1cc([C]=O)cc(C(=O)OC)n1 + [CH3] (methyl radical), 87.1
C-C: C#Cc1cc(C(C)=O)c[c]n1 + CO[C]=O, 100.4
C-O: C#Cc1cc(C(C)=O)cc([C]=O)n1 + C[O] (methoxy radical), 101.2
C-O: C#Cc1cc(C(C)=O)cc(C([O])=O)n1 + [CH3] (methyl radical), 88.4
C-H: [C]#Cc1cc(C(C)=O)cc(C(=O)OC)n1 + [H] (hydrogen atom), 133.8
C-H: C#Cc1[c]c(C(C)=O)cc(C(=O)OC)n1 + [H] (hydrogen atom), 114.1
C-H: C#Cc1cc(C([CH2])=O)cc(C(=O)OC)n1 + [H] (hydrogen atom), 96.3
C-H: C#Cc1cc(C(C)=O)[c]c(C(=O)OC)n1 + [H] (hydrogen atom), 114.6
C-H: C#Cc1cc(C(C)=O)cc(C(=O)O[CH2])n1 + [H] (hydrogen atom), 99.3